Computed bonds broken and formed (isolated molecules, 298.15 K, bond dissociation enthalpies in kcal/mol, from a machine-learned potential, ±0.5 kcal/mol)

COc1csc(CN)n1 + CCl → CCc1nc(OC)cs1 + NCl; broken C-N in COc1csc(CN)n1 69.1, C-Cl in CCl 83.6; formed C-C in CCc1nc(OC)cs1 74.1, N-Cl in NCl 61.3; ΔH 152.7 - 135.4 = 17.3 kcal/mol

COc1csc(CO)n1 + Br → CBr + OCc1nc(O)cs1; broken C-O in COc1csc(CO)n1 59.9, Br-H in Br 87.2; formed C-Br in CBr 70.2, O-H in OCc1nc(O)cs1 83.3; ΔH 147.1 - 153.5 = -6.4 kcal/mol

COc1csc(Cl)n1 + CCl → C + COc1nc(Cl)sc1Cl; broken H-C in COc1csc(Cl)n1 119.6, C-Cl in CCl 83.6; formed H-C in C 104.7, C-Cl in COc1nc(Cl)sc1Cl 97.7; ΔH 203.2 - 202.4 = 0.8 kcal/mol